**Calculated bond strengths (isolated molecules, 298.15 K, ±2 kJ/mol)**

Oc1cccc2ccc(Br)cc12

bond: radicals formed; bond dissociation enthalpy (kJ/mol)
- C-H: Oc1cc[c]c2ccc(Br)cc12 + [H]; 477.6
- C-H: Oc1cccc2c[c]c(Br)cc12 + [H]; 477.4
- C-H: Oc1[c]ccc2ccc(Br)cc12 + [H]; 475.7
- C-H: Oc1cccc2ccc(Br)[c]c12 + [H]; 475.1
- C-H: Oc1cccc2[c]cc(Br)cc12 + [H]; 474.1
- C-H: Oc1c[c]cc2ccc(Br)cc12 + [H]; 472.6
- C-O: [OH] + Brc1ccc2ccc[c]c2c1; 469.4
- C-Br: Oc1cccc2cc[c]cc12 + [Br]; 344.5
- O-H: [O]c1cccc2ccc(Br)cc12 + [H]; 342.9

O=[N+]([O-])c1ccc(-n2cccc2)cc1

- C-H: O=[N+]([O-])c1ccc(-n2c[c]cc2)cc1 + [H]; 500.6
- C-H: O=[N+]([O-])c1ccc(-n2[c]ccc2)cc1 + [H]; 500.3
- C-H: O=[N+]([O-])c1[c]cc(-n2cccc2)cc1 + [H]; 484.2
- C-H: O=[N+]([O-])c1c[c]c(-n2cccc2)cc1 + [H]; 476.3
- C-N: O=[N+]([O-])c1cc[c]cc1 + C1=C[N]C=C1; 399.4
- C-N: O=[N+][O-] + [c]1ccc(-n2cccc2)cc1; 310.2

[SiH3]CO[SiH2]c1cccs1

- C-H: [SiH3]CO[SiH2]c1cc[c]s1 + [H]; 490.9
- C-H: [SiH3]CO[SiH2]c1c[c]cs1 + [H]; 483.3
- C-H: [SiH3]CO[SiH2]c1[c]ccs1 + [H]; 479.4
- C-Si: [SiH2]OC[SiH3] + [c]1cccs1; 464.7
- O-Si: [O]C[SiH3] + [SiH2]c1cccs1; 445.9
- Si-H: [SiH3]CO[SiH]c1cccs1 + [H]; 392.5
- Si-H: [SiH2]CO[SiH2]c1cccs1 + [H]; 388.2
- C-H: [SiH3][CH]O[SiH2]c1cccs1 + [H]; 381.7
- C-O: [CH2][SiH3] + [O][SiH2]c1cccs1; 375.7
- C-Si: [SiH3] + [CH2]O[SiH2]c1cccs1; 332.5

CC(=O)NN1CCC(C(=O)O)C1

- C-O: CC(=O)NN1CCC([C]=O)C1 + [OH]; 456.5
- O-H: CC(=O)NN1CCC(C([O])=O)C1 + [H]; 456.0
- C-H: CC(=O)NN1C[CH]C(C(=O)O)C1 + [H]; 414.8
- C-H: [CH2]C(=O)NN1CCC(C(=O)O)C1 + [H]; 412.8
- C-H: CC(=O)NN1[CH]CC(C(=O)O)C1 + [H]; 392.5
- C-H: CC(=O)NN1[CH]C(C(=O)O)CC1 + [H]; 378.1
- C-H: CC(=O)NN1CC[C](C(=O)O)C1 + [H]; 375.8
- C-C: CC(=O)NN1C[CH]CC1 + O=[C]O; 375.7
- C-C: [CH3] + O=[C]NN1CCC(C(=O)O)C1; 366.4
- N-H: CC(=O)[N]N1CCC(C(=O)O)C1 + [H]; 340.1
- C-N: C[C]=O + [NH]N1CCC(C(=O)O)C1; 317.1
- N-N: CC([NH])=O + O=C(O)C1CC[N]C1; 287.1

CSC(NC(=O)c1ccccc1)C(C)(C)C

- C-H: CSC(NC(=O)c1cc[c]cc1)C(C)(C)C + [H]; 472.2
- C-H: CSC(NC(=O)c1c[c]ccc1)C(C)(C)C + [H]; 471.8
- C-H: CSC(NC(=O)c1[c]cccc1)C(C)(C)C + [H]; 463.2
- N-H: CSC([N]C(=O)c1ccccc1)C(C)(C)C + [H]; 431.9
- C-H: [CH2]C(C)(C)C(NC(=O)c1ccccc1)SC + [H]; 427.4
- C-C: CSC(N[C]=O)C(C)(C)C + [c]1ccccc1; 424.3
- C-N: CSC([NH])C(C)(C)C + O=[C]c1ccccc1; 405.1
- C-H: CS[C](NC(=O)c1ccccc1)C(C)(C)C + [H]; 397.2
- C-H: [CH2]SC(NC(=O)c1ccccc1)C(C)(C)C + [H]; 395.6
- C-N: CS[CH]C(C)(C)C + [NH]C(=O)c1ccccc1; 375.2
- C-C: CSC(NC(=O)c1ccccc1)[C](C)C + [CH3]; 364.6
- C-C: CS[CH]NC(=O)c1ccccc1 + C[C](C)C; 330.4
- C-S: [CH3] + CC(C)(C)C([S])NC(=O)c1ccccc1; 314.5
- C-S: C[S] + CC(C)(C)[CH]NC(=O)c1ccccc1; 284.5

C1=CC(C2CC2)C=C1

- C-H: [C]1=CC=CC1C1CC1 + [H]; 486.3
- C-H: [C]1=CC(C2CC2)C=C1 + [H]; 481.9
- C-H: [CH]1CC1C1C=CC=C1 + [H]; 455.4
- C-H: C1=CC([C]2CC2)C=C1 + [H]; 446.7
- C-C: [CH]1C=CC=C1 + [CH]1CC1; 334.1
- C-H: C1=C[C](C2CC2)C=C1 + [H]; 318.9

O=C(O)CO

- O-H: [O]C(=O)CO + [H]; 471.0
- C-O: O=[C]CO + [OH]; 462.8
- O-H: [O]CC(=O)O + [H]; 456.4
- C-O: [CH2]C(=O)O + [OH]; 379.1
- C-C: O=[C]O + [CH2]O; 376.3
- C-H: O=C(O)[CH]O + [H]; 353.0

CS(=O)(=O)CBC1CC1

- C-B: [BH]CS(C)(=O)=O + [CH]1CC1; 491.7
- C-H: CS(=O)(=O)CBC1[CH]C1 + [H]; 453.2
- C-B: [CH2]S(C)(=O)=O + [BH]C1CC1; 450.9
- C-H: [CH2]S(=O)(=O)CBC1CC1 + [H]; 437.1
- B-H: CS(=O)(=O)C[B]C1CC1 + [H]; 433.6
- C-H: CS(=O)(=O)CB[C]1CC1 + [H]; 417.5
- C-H: CS(=O)(=O)[CH]BC1CC1 + [H]; 403.9
- C-S: [CH3] + O=[S](=O)CBC1CC1; 299.4
- C-S: C[S](=O)=O + [CH2]BC1CC1; 278.5